Computed conformers of C#CCC=C=CCC(C)=O (gas phase, atoms numbered as in the SMILES, hydrogens last, from a machine-learned potential, ±0.004 eV)

conformer: shape | ΔE (eV)
- 1: C2-C3-C4-C5 -121°; C5-C6-C7-C8 -132°; C6-C7-C8-C9 167° | 0.000
- 2: C2-C3-C4-C5 118°; C5-C6-C7-C8 108°; C6-C7-C8-C9 -85° | 0.003
- 3: C2-C3-C4-C5 122°; C5-C6-C7-C8 -131°; C6-C7-C8-C9 168° | 0.005
- 4: C2-C3-C4-C5 122°; C5-C6-C7-C8 -112°; C6-C7-C8-C9 83° | 0.008
- 5: C2-C3-C4-C5 -123°; C5-C6-C7-C8 131°; C6-C7-C8-C9 -169° | 0.012